# Conformers (computed, isolated molecules, atoms numbered as in the SMILES, hydrogens last, ±0.1 kcal/mol)

## O=C(O)[C@H]1C[C@](Cl)(COc2ccccn2)CC[C@@H]1O

| conformer | shape | energy above the lowest (kcal/mol) |
| --- | --- | --- |
| 1 | O1-C2-O3-H20 0°; O1-C2-C4-C5 -125°; C5-C6-C8-O9 -177°; C6-C8-O9-C10 177°; C8-O9-C10-C11 178°; C2 on C4 equatorial; Cl7 on C6 equatorial; C8 on C6 axial; O19 on C18 equatorial; hydrogen bond O19-H···O1 2.15 Å | 0.00 |
| 2 | O1-C2-O3-H20 0°; O1-C2-C4-C5 -9°; C5-C6-C8-O9 51°; C6-C8-O9-C10 -177°; C8-O9-C10-C11 -178°; C2 on C4 equatorial; Cl7 on C6 equatorial; C8 on C6 axial; O19 on C18 equatorial | 1.96 |
| 3 | O1-C2-O3-H20 0°; O1-C2-C4-C5 -74°; C5-C6-C8-O9 50°; C6-C8-O9-C10 -179°; C8-O9-C10-C11 179°; C2 on C4 equatorial; Cl7 on C6 equatorial; C8 on C6 axial; O19 on C18 equatorial | 2.34 |
| 4 | O1-C2-O3-H20 3°; O1-C2-C4-C5 -131°; C5-C6-C8-O9 59°; C6-C8-O9-C10 -100°; C8-O9-C10-C11 179°; C2 on C4 axial; Cl7 on C6 axial; C8 on C6 equatorial; O19 on C18 axial | 2.41 |
| 5 | O1-C2-O3-H20 -2°; O1-C2-C4-C5 50°; C5-C6-C8-O9 54°; C6-C8-O9-C10 114°; C8-O9-C10-C11 -169°; C2 on C4 axial; Cl7 on C6 axial; C8 on C6 equatorial; O19 on C18 axial | 4.34 |

## C[C@H](N=[N+]=[N-])c1ccc(Cl)cc1

| conformer | shape | energy above the lowest (kcal/mol) |
| --- | --- | --- |
| 1 | C1-C2-N3-N4 -180°; C1-C2-C6-C7 70° | 0.00 |
| 2 | C1-C2-N3-N4 -70°; C1-C2-C6-C7 -164° | 0.86 |

## C=CO[C@H](/C=C/CC(C)=O)N(C)C

| conformer | shape | energy above the lowest (kcal/mol) |
| --- | --- | --- |
| 1 | C1-C2-O3-C4 16°; C2-O3-C4-C5 -87°; O3-C4-C5-C6 5°; C5-C6-C7-C8 -123°; C6-C7-C8-C9 175° | 0.00 |
| 2 | C1-C2-O3-C4 165°; C2-O3-C4-C5 -81°; O3-C4-C5-C6 -3°; C5-C6-C7-C8 -111°; C6-C7-C8-C9 -50° | 0.30 |
| 3 | C1-C2-O3-C4 169°; C2-O3-C4-C5 -83°; O3-C4-C5-C6 -4°; C5-C6-C7-C8 121°; C6-C7-C8-C9 -175° | 0.49 |
| 4 | C1-C2-O3-C4 169°; C2-O3-C4-C5 -84°; O3-C4-C5-C6 2°; C5-C6-C7-C8 115°; C6-C7-C8-C9 -83° | 0.55 |

## CN(C)c1nnc(NO)o1

| conformer | shape | energy above the lowest (kcal/mol) |
| --- | --- | --- |
| 1 | C1-N2-C4-N5 151°; N6-C7-N8-O9 -121°; C7-N8-O9-H18 -121° | 0.00 |
| 2 | C1-N2-C4-N5 145°; N6-C7-N8-O9 28°; C7-N8-O9-H18 -104° | 2.50 |

## O=C1N[C@H](S)[C@H]1c1cccs1

| conformer | shape | energy above the lowest (kcal/mol) |
| --- | --- | --- |
| 1 | N3-C4-S5-H14 -55°; C4-C6-C7-C8 103° | 0.00 |
| 2 | N3-C4-S5-H14 86°; C4-C6-C7-C8 108° | 0.79 |
| 3 | N3-C4-S5-H14 165°; C4-C6-C7-C8 99° | 0.99 |

## Nc1ccc([C@H](O)C(=O)Cc2ccncc2)cc1

| conformer | shape | energy above the lowest (kcal/mol) |
| --- | --- | --- |
| 1 | H19-N1-C2-C3 -26°; C4-C5-C6-O7 -130°; C5-C6-O7-H24 -127°; C5-C6-C8-O9 125°; C6-C8-C10-C11 93°; hydrogen bond O7-H···O9 1.99 Å | 0.00 |
| 2 | H19-N1-C2-C3 27°; C4-C5-C6-O7 -125°; C5-C6-O7-H24 -127°; C5-C6-C8-O9 125°; C6-C8-C10-C11 -61°; hydrogen bond O7-H···O9 1.98 Å | 1.37 |
| 3 | H19-N1-C2-C3 -157°; C4-C5-C6-O7 58°; C5-C6-O7-H24 -125°; C5-C6-C8-O9 124°; C6-C8-C10-C11 -54°; hydrogen bond O7-H···O9 1.97 Å | 1.39 |
| 4 | H19-N1-C2-C3 -157°; C4-C5-C6-O7 49°; C5-C6-O7-H24 -125°; C5-C6-C8-O9 122°; C6-C8-C10-C11 -161°; hydrogen bond O7-H···O9 1.98 Å | 2.28 |
| 5 | H19-N1-C2-C3 156°; C4-C5-C6-O7 -135°; C5-C6-O7-H24 -126°; C5-C6-C8-O9 123°; C6-C8-C10-C11 -174°; hydrogen bond O7-H···O9 1.98 Å | 2.47 |